Electron affinities of radicals (calculated, gas phase, 298.15 K, from a machine-learned potential, ±0.6 kcal/mol):

{"radical": "[O]B(O)COC1CC2SCCCC2N1", "anion": "[O-]B(O)COC1CC2SCCCC2N1", "electron_affinity_kcal_per_mol": 66.6}
{"radical": "CC(=O)OOC(=O)[CH]Oc1ccccc1", "anion": "CC(=O)OOC(=O)[CH-]Oc1ccccc1", "electron_affinity_kcal_per_mol": 49.4}
{"radical": "CC(C)(C)[C]1CC([N+](=O)[O-])OC1=O", "anion": "CC(C)(C)[C-]1CC([N+](=O)[O-])OC1=O", "electron_affinity_kcal_per_mol": 53.2}